Calculated positions (Å), relaxed positions (Å), forces (eV/Å, ±0.009) and work on the way back, half of force times distance (eV), distorted molecules. Atoms in the order of the SMILES, hydrogens last

C[S@](=O)C[C@@H](CC=O)c1ccc(C(F)(F)F)cc1

atom x y z x0 y0 z0 Fx Fy Fz work
C1 -2.801 0.849 -2.738 -2.810 0.870 -2.725 -0.483 0.036 0.513 0.006
S2 -2.006 0.170 -1.240 -2.001 0.199 -1.272 1.893 -0.193 -2.895 0.048
O3 -2.880 0.428 -0.139 -2.924 0.438 -0.127 -2.210 0.448 2.559 0.066
C4 -0.725 1.440 -1.162 -0.707 1.460 -1.192 1.509 -0.482 -2.199 0.042
C5 0.137 1.393 0.084 0.130 1.396 0.097 -0.992 0.265 1.093 0.011
C6 -0.651 1.949 1.314 -0.634 1.928 1.308 1.432 0.144 -2.045 0.017
C7 -0.819 3.433 1.229 -0.844 3.413 1.274 -2.851 -3.025 5.532 0.190
O8 -0.456 4.125 0.396 -0.448 4.145 0.395 2.109 3.610 -4.619 0.047
C9 0.720 0.044 0.314 0.702 0.016 0.327 -0.556 -1.503 0.843 0.032
C10 1.976 -0.275 -0.167 1.975 -0.289 -0.151 0.413 -0.553 0.119 0.005
C11 2.523 -1.577 0.008 2.521 -1.555 0.019 -1.490 1.418 0.480 0.020
C12 1.769 -2.518 0.698 1.786 -2.535 0.674 1.265 -0.211 -0.593 0.020
C13 2.405 -3.867 0.939 2.376 -3.892 0.909 -1.919 -1.081 -0.641 0.051
F14 1.459 -4.889 0.796 1.456 -4.859 0.807 0.854 1.191 0.521 0.019
F15 3.339 -4.173 0.053 3.350 -4.175 0.039 0.460 0.265 0.021 0.002
F16 2.916 -3.973 2.156 2.908 -3.994 2.136 0.109 -0.115 0.142 -0.001
C17 0.498 -2.212 1.173 0.514 -2.249 1.158 0.310 -1.655 0.152 0.032
C18 -0.028 -0.986 1.001 -0.024 -0.980 0.985 0.362 2.429 -0.931 0.015
H19 -2.111 0.841 -3.577 -2.122 0.845 -3.569 -0.045 -0.193 -0.047 0.000
H20 -3.120 1.876 -2.521 -3.135 1.886 -2.510 0.137 -0.174 0.030 -0.002
H21 -3.708 0.245 -2.913 -3.668 0.234 -2.927 0.573 0.143 -0.066 0.011
H22 -0.031 1.267 -2.087 -0.072 1.280 -2.062 -1.249 0.178 1.427 0.045
H23 -1.169 2.417 -1.280 -1.177 2.438 -1.288 -0.294 0.271 -0.005 0.004
H24 0.937 2.082 -0.082 0.967 2.075 -0.076 0.610 0.459 -0.211 0.007
H25 -0.135 1.726 2.202 -0.089 1.705 2.231 0.870 -0.184 1.323 0.041
H26 -1.579 1.477 1.401 -1.617 1.461 1.407 -1.635 -0.507 0.080 0.035
H27 -1.391 3.850 2.132 -1.399 3.829 2.133 0.422 -0.250 -0.623 0.001
H28 2.565 0.510 -0.645 2.550 0.475 -0.658 -0.098 -0.311 -0.004 0.006
H29 3.497 -1.755 -0.359 3.509 -1.779 -0.355 0.781 -0.451 -0.239 0.010
H30 -0.081 -3.010 1.611 -0.057 -3.016 1.660 -0.045 0.036 0.245 0.005
H31 -1.011 -0.754 1.369 -1.020 -0.773 1.351 -0.241 -0.008 0.037 0.001

Sum of the work: 0.786 eV. Energy above the relaxed shape: 0.765 eV

CC(=O)/C=C(\O)c1ccco1

atom x y z x0 y0 z0 Fx Fy Fz work
C1 2.336 1.042 -2.507 2.336 1.042 -2.507 0.166 -0.568 -0.517 0.000
C2 1.529 1.343 -1.277 1.529 1.343 -1.277 -0.503 -13.171 -6.618 0.000
O3 1.588 2.327 -0.810 1.595 2.461 -0.745 0.968 14.972 7.006 1.234
C4 0.687 0.299 -0.746 0.687 0.299 -0.746 -0.667 -1.113 0.269 0.000
C5 -0.065 0.524 0.368 -0.065 0.524 0.368 0.225 -0.376 -0.505 0.000
O6 -0.073 1.684 1.015 -0.073 1.684 1.015 0.223 0.583 0.033 0.000
C7 -0.930 -0.471 0.965 -0.930 -0.471 0.965 -0.053 -0.041 0.038 0.000
C8 -1.739 -0.426 2.059 -1.739 -0.426 2.059 0.031 -0.002 -0.035 0.000
C9 -2.344 -1.715 2.155 -2.344 -1.715 2.155 0.007 -0.032 -0.032 0.000
C10 -1.856 -2.437 1.115 -1.856 -2.437 1.115 -0.035 0.012 0.045 0.000
O11 -0.992 -1.698 0.376 -0.992 -1.698 0.376 0.012 0.047 0.018 0.000
H12 1.668 0.806 -3.335 1.668 0.806 -3.335 0.028 -0.022 -0.045 0.000
H13 2.964 0.169 -2.337 2.964 0.169 -2.337 0.024 -0.020 -0.056 0.000
H14 2.952 1.898 -2.763 2.952 1.898 -2.763 -0.010 0.022 0.017 0.000
H15 0.648 -0.668 -1.223 0.648 -0.668 -1.223 -0.064 -0.034 0.062 0.000
H16 0.556 2.266 0.510 0.556 2.266 0.510 -0.348 -0.257 0.311 0.000
H17 -1.873 0.424 2.701 -1.873 0.424 2.701 -0.002 0.013 0.009 0.000
H18 -3.046 -2.058 2.894 -3.046 -2.058 2.894 -0.003 -0.002 0.004 0.000
H19 -2.017 -3.443 0.777 -2.017 -3.443 0.777 -0.001 -0.009 -0.003 0.000

Sum of the work: 1.234 eV. Energy above the relaxed shape: 1.041 eV

CC(=O)NCSC(C)=O

atom x y z x0 y0 z0 Fx Fy Fz work
C1 0.005 3.213 0.225 0.211 3.085 0.201 0.567 -5.820 -4.357 0.483
C2 0.992 1.808 0.620 0.955 1.840 0.610 -17.386 1.925 -0.184 0.353
O3 2.059 1.825 0.718 2.169 1.790 0.653 16.167 0.690 0.386 0.865
N4 0.237 0.713 1.158 0.173 0.776 0.957 -7.198 11.148 -3.625 0.946
C5 0.835 -0.395 1.067 0.759 -0.493 1.246 -1.082 -8.418 3.145 0.735
S6 0.970 -1.562 -0.198 0.981 -1.555 -0.218 -0.151 -0.460 -2.212 0.020
C7 -0.796 -1.806 -0.492 -0.728 -1.842 -0.561 5.555 -2.302 -1.680 0.288
C8 -1.017 -2.717 -1.563 -0.977 -2.795 -1.699 0.327 -3.345 -6.234 0.561
O9 -1.579 -1.269 0.130 -1.620 -1.320 0.072 -5.233 3.333 3.800 -0.088
H10 0.494 3.857 0.836 0.490 3.890 0.877 -0.059 2.361 2.460 0.090
H11 -1.128 2.784 0.161 -0.869 2.962 0.215 2.782 2.121 0.452 0.561
H12 0.509 3.460 -0.823 0.533 3.366 -0.799 -1.736 -0.532 1.785 0.026
H13 -0.952 0.927 0.853 -0.810 0.782 0.747 4.850 -1.864 1.285 0.411
H14 0.275 -0.873 1.886 0.136 -1.039 1.947 -0.230 -1.723 -0.289 0.150
H15 1.691 -0.548 1.576 1.756 -0.338 1.647 3.657 0.925 1.376 0.265
H16 0.198 -2.913 -2.200 -0.087 -2.948 -2.303 -4.005 0.766 1.652 0.472
H17 -1.889 -2.257 -2.332 -1.788 -2.409 -2.311 2.605 -1.190 1.886 0.242
H18 -1.354 -3.831 -1.385 -1.288 -3.751 -1.279 0.570 2.386 0.355 0.133

Sum of the work: 6.513 eV. Energy above the relaxed shape: 7.070 eV

O=P(O)(O)O[P@](=O)(O)OCc1ccncc1

atom x y z x0 y0 z0 Fx Fy Fz work
O1 2.713 1.057 2.746 2.713 1.057 2.746 -4.419 1.237 -2.436 0.000
P2 1.345 1.467 2.008 1.469 1.430 2.075 8.900 -2.996 3.462 0.723
O3 0.123 1.217 2.826 0.123 1.217 2.826 -2.717 -0.165 0.847 0.000
O4 1.350 2.915 1.612 1.350 2.915 1.612 -0.894 2.315 -0.984 0.000
O5 1.312 0.572 0.724 1.312 0.572 0.724 -0.807 -0.129 -1.243 0.000
P6 1.357 -1.026 0.918 1.357 -1.026 0.918 0.466 -0.314 0.322 0.000
O7 0.339 -1.416 1.898 0.339 -1.416 1.898 -0.113 0.140 -0.037 0.000
O8 2.848 -1.334 1.241 2.848 -1.334 1.241 -0.302 -0.046 -0.239 0.000
O9 1.205 -1.616 -0.510 1.205 -1.616 -0.510 -0.032 0.034 -0.010 0.000
C10 -0.106 -2.046 -0.966 -0.106 -2.046 -0.966 -0.001 0.011 0.002 0.000
C11 -0.956 -0.871 -1.343 -0.956 -0.871 -1.343 -0.001 0.002 -0.044 0.000
C12 -0.804 -0.243 -2.575 -0.804 -0.243 -2.575 -0.004 -0.005 0.030 0.000
C13 -1.596 0.861 -2.866 -1.596 0.861 -2.866 0.010 -0.020 0.010 0.000
N14 -2.506 1.361 -2.025 -2.506 1.361 -2.025 -0.012 0.018 0.008 0.000
C15 -2.644 0.752 -0.846 -2.644 0.752 -0.846 0.007 0.012 -0.012 0.000
C16 -1.900 -0.358 -0.460 -1.900 -0.358 -0.460 -0.002 0.000 0.033 0.000
H17 -0.105 0.267 2.817 -0.105 0.267 2.817 -0.046 -0.138 0.054 0.000
H18 2.203 3.357 1.613 2.203 3.357 1.613 0.020 -0.266 0.091 0.000
H19 3.180 -0.696 1.902 3.180 -0.696 1.902 -0.050 0.324 0.174 0.000
H20 0.103 -2.677 -1.825 0.103 -2.677 -1.825 0.004 0.004 0.005 0.000
H21 -0.570 -2.632 -0.178 -0.570 -2.632 -0.178 -0.001 -0.009 0.001 0.000
H22 -0.082 -0.602 -3.295 -0.082 -0.602 -3.295 -0.003 0.002 -0.003 0.000
H23 -1.499 1.366 -3.817 -1.499 1.366 -3.817 -0.001 0.008 -0.010 0.000
H24 -3.384 1.172 -0.177 -3.384 1.172 -0.177 0.001 -0.006 -0.007 0.000
H25 -2.046 -0.807 0.513 -2.046 -0.807 0.513 -0.005 -0.011 -0.015 0.000

Sum of the work: 0.723 eV. Energy above the relaxed shape: 0.793 eV

FC(F)(F)c1ccc([C@H]2C[C@@H]2S)cc1

atom x y z x0 y0 z0 Fx Fy Fz work
F1 1.216 0.241 -4.293 1.291 0.267 -4.281 -0.101 -0.477 0.164 -0.009
C2 0.798 1.265 -3.529 0.856 1.293 -3.540 3.189 0.161 -0.631 0.098
F3 1.828 2.180 -3.641 1.804 2.241 -3.598 -0.464 -0.223 0.378 0.007
F4 -0.198 1.790 -4.136 -0.226 1.792 -4.146 -2.164 0.902 -0.572 0.034
C5 0.604 0.879 -2.117 0.569 0.881 -2.127 -1.522 0.987 -1.066 0.033
C6 1.353 -0.124 -1.622 1.323 -0.130 -1.538 -0.444 -1.521 4.511 0.201
C7 1.045 -0.458 -0.184 1.078 -0.488 -0.221 1.650 -0.513 -3.222 0.095
C8 0.091 0.190 0.557 0.083 0.153 0.521 0.891 -1.975 -1.043 0.052
C9 -0.177 -0.247 1.921 -0.157 -0.227 1.941 1.936 1.500 2.768 0.062
C10 -1.527 -0.522 2.445 -1.538 -0.558 2.426 1.765 -1.665 -2.383 0.043
C11 -0.563 -1.663 2.265 -0.516 -1.651 2.272 1.292 -0.178 0.541 0.031
S12 0.270 -2.424 3.707 0.274 -2.364 3.697 -1.463 -0.123 -0.493 -0.004
C13 -0.657 1.089 -0.138 -0.661 1.164 -0.085 -3.655 3.449 3.470 0.229
C14 -0.452 1.506 -1.387 -0.421 1.532 -1.402 0.789 1.072 -2.643 0.046
H15 2.111 -0.740 -2.112 2.087 -0.637 -2.109 -0.443 0.611 -0.119 0.037
H16 1.568 -1.339 0.163 1.652 -1.280 0.239 0.074 0.172 0.478 0.026
H17 0.544 0.274 2.683 0.484 0.262 2.664 -1.415 -1.154 -1.310 0.062
H18 -1.825 -0.307 3.367 -1.804 -0.266 3.430 -0.864 1.102 3.656 0.129
H19 -2.270 -0.601 1.746 -2.339 -0.539 1.701 -1.922 0.252 -1.638 0.111
H20 -0.637 -2.314 1.403 -0.636 -2.314 1.426 -0.332 -0.012 0.150 0.002
H21 -0.847 -3.140 4.106 -0.761 -3.104 4.114 0.949 0.514 -0.218 0.049
H22 -1.459 1.686 0.493 -1.438 1.662 0.481 1.435 -1.395 -1.371 0.040
H23 -1.035 2.371 -1.838 -1.007 2.311 -1.868 0.820 -1.487 0.593 0.047

Sum of the work: 1.419 eV. Energy above the relaxed shape: 1.460 eV